Calculated effects of one substituent (isolated molecules, 298.15 K, ±2 kJ/mol)

Deprotonation enthalpy

substituent,molecule,product,deprotonation enthalpy (kJ/mol)
nitro,CCc1nc2ccc([N+](=O)[O-])cc2[nH]1,CCc1nc2ccc([N+](=O)[O-])cc2[n-]1,1369.4
methylsulfonyl,CCc1nc2ccc(S(C)(=O)=O)cc2[nH]1,CCc1nc2ccc(S(C)(=O)=O)cc2[n-]1,1377.4
acetyl,CCc1nc2ccc(C(C)=O)cc2[nH]1,CCc1nc2ccc(C(C)=O)cc2[n-]1,1395.7
methoxycarbonyl,CCc1nc2ccc(C(=O)OC)cc2[nH]1,CCc1nc2ccc(C(=O)OC)cc2[n-]1,1400.7
chloro,CCc1nc2ccc(Cl)cc2[nH]1,CCc1nc2ccc(Cl)cc2[n-]1,1404.3
mercapto,CCc1nc2ccc(S)cc2[nH]1,CCc1nc2ccc(S)cc2[n-]1,1407.2
methylthio,CCc1nc2ccc(SC)cc2[nH]1,CCc1nc2ccc(SC)cc2[n-]1,1409.9
hydroxymethyl,CCc1nc2ccc(CO)cc2[nH]1,CCc1nc2ccc(CO)cc2[n-]1,1412.4
tert-butyl,CCc1nc2ccc(C(C)(C)C)cc2[nH]1,CCc1nc2ccc(C(C)(C)C)cc2[n-]1,1429.3
cyclopropyl,CCc1nc2ccc(C3CC3)cc2[nH]1,CCc1nc2ccc(C3CC3)cc2[n-]1,1429.5
isopropyl,CCc1nc2ccc(C(C)C)cc2[nH]1,CCc1nc2ccc(C(C)C)cc2[n-]1,1429.6
methyl,CCc1nc2ccc(C)cc2[nH]1,CCc1nc2ccc(C)cc2[n-]1,1431.5

substituent,molecule,product,deprotonation enthalpy (kJ/mol)
nitro,O=[N+]([O-])CNS(=O)(=O)CC1CC1,O=[N+]([O-])[CH-]NS(=O)(=O)CC1CC1,1409.4
formyl,O=CCNS(=O)(=O)CC1CC1,O=C[CH-]NS(=O)(=O)CC1CC1,1423.2
acetyl,CC(=O)CNS(=O)(=O)CC1CC1,CC(=O)[CH-]NS(=O)(=O)CC1CC1,1436.9
carboxy,O=C(O)CNS(=O)(=O)CC1CC1,O=C(O)[CH-]NS(=O)(=O)CC1CC1,1454.9
methoxycarbonyl,COC(=O)CNS(=O)(=O)CC1CC1,COC(=O)[CH-]NS(=O)(=O)CC1CC1,1464.5
cyano,N#CCNS(=O)(=O)CC1CC1,N#C[CH-]NS(=O)(=O)CC1CC1,1471.5
methylsulfonyl,CS(=O)(=O)CNS(=O)(=O)CC1CC1,CS(=O)(=O)[CH-]NS(=O)(=O)CC1CC1,1474.7
carbamoyl,NC(=O)CNS(=O)(=O)CC1CC1,NC(=O)[CH-]NS(=O)(=O)CC1CC1,1502.1

Proton affinity

substituent,molecule,product,proton affinity (kJ/mol)
chloro,COC(=O)CNC(=O)C(N)Cl,COC(=O)CNC(=[OH+])C(N)Cl,889.7
trifluoromethyl,COC(=O)CNC(=O)C(N)C(F)(F)F,COC(=O)CNC(=[OH+])C(N)C(F)(F)F,896.8
hydroxy,COC(=O)CNC(=O)C(N)O,COC(=O)CNC(=[OH+])C(N)O,897.7
amino,COC(=O)CNC(=O)C(N)N,COC(=O)CNC(=[OH+])C(N)N,914.9
carbamoyl,COC(=O)CNC(=O)C(N)C(N)=O,COC(=O)CNC(=[OH+])C(N)C(N)=O,916.8
methylthio,COC(=O)CNC(=O)C(N)SC,COC(=O)CNC(=[OH+])C(N)SC,919.4
H,COC(=O)CNC(=O)CN,COC(=O)CNC(=[OH+])CN,930.4
vinyl,C=CC(N)C(=O)NCC(=O)OC,C=CC(N)C(=[OH+])NCC(=O)OC,930.5
methyl,COC(=O)CNC(=O)C(C)N,COC(=O)CNC(=[OH+])C(C)N,936.1
ethyl,CCC(N)C(=O)NCC(=O)OC,CCC(N)C(=[OH+])NCC(=O)OC,938.1
isopropyl,COC(=O)CNC(=O)C(N)C(C)C,COC(=O)CNC(=[OH+])C(N)C(C)C,941.8
phenyl,COC(=O)CNC(=O)C(N)c1ccccc1,COC(=O)CNC(=[OH+])C(N)c1ccccc1,941.9